**Proton affinities, computed (isolated molecules, 298.15 K, ±0.02 eV)**

NCC1CCCC(C(=O)O)N1:

ion formed: atom; proton affinity (eV)
NCC1CCCC(C(=O)O)[NH2+]1: N; 10.157

NCC1CCCC(C(F)(F)F)N1:

NCC1CCCC(C(F)(F)F)[NH2+]1: N; 9.828
[NH3+]CC1CCCC(C(F)(F)F)N1: N; 9.654

NCC1CCCC(C=O)N1:

NCC1CCCC(C=O)[NH2+]1: N; 10.116

NCC1CCCC(Cc2ccccc2)N1:

NCC1CCCC(Cc2ccccc2)[NH2+]1: N; 10.461
[NH3+]CC1CCCC(Cc2ccccc2)N1: N; 10.040